**Computed conformers (gas phase, atoms numbered as in the SMILES, hydrogens last, ±0.1 kcal/mol)**

C=C/C=C(\CCO)C(=O)CC(=O)O:

conformer: shape | energy above the lowest (kcal/mol)
1: C1-C2-C3-C4 -179°; C3-C4-C5-C6 88°; C4-C5-C6-O7 54°; C5-C6-O7-H22 29°; C3-C4-C8-O9 -168°; hydrogen bond O7-H···O9 2.07 Å | 0.00
2: C1-C2-C3-C4 180°; C3-C4-C5-C6 -89°; C4-C5-C6-O7 -53°; C5-C6-O7-H22 -36°; C3-C4-C8-O9 174°; hydrogen bond O7-H···O9 2.16 Å | 0.15
3: C1-C2-C3-C4 -178°; C3-C4-C5-C6 -95°; C4-C5-C6-O7 68°; C5-C6-O7-H22 -173°; C3-C4-C8-O9 177° | 0.56
4: C1-C2-C3-C4 180°; C3-C4-C5-C6 91°; C4-C5-C6-O7 54°; C5-C6-O7-H22 38°; C3-C4-C8-O9 -179°; hydrogen bond O7-H···O9 2.19 Å | 1.30
5: C1-C2-C3-C4 179°; C3-C4-C5-C6 -89°; C4-C5-C6-O7 -177°; C5-C6-O7-H22 -62°; C3-C4-C8-O9 172° | 2.19

C=C/C=C(\CCO)C(=O)CC=C:

1: C1-C2-C3-C4 178°; C3-C4-C5-C6 -89°; C4-C5-C6-O7 -52°; C5-C6-O7-H21 -35°; C3-C4-C8-O9 174°; hydrogen bond O7-H···O9 2.10 Å | 0.00
2: C1-C2-C3-C4 -179°; C3-C4-C5-C6 -95°; C4-C5-C6-O7 65°; C5-C6-O7-H21 -63°; C3-C4-C8-O9 -180° | 0.83
3: C1-C2-C3-C4 178°; C3-C4-C5-C6 96°; C4-C5-C6-O7 -68°; C5-C6-O7-H21 173°; C3-C4-C8-O9 -179° | 1.32
4: C1-C2-C3-C4 180°; C3-C4-C5-C6 -92°; C4-C5-C6-O7 -179°; C5-C6-O7-H21 68°; C3-C4-C8-O9 177° | 1.52
5: C1-C2-C3-C4 178°; C3-C4-C5-C6 -96°; C4-C5-C6-O7 64°; C5-C6-O7-H21 71°; C3-C4-C8-O9 174° | 2.33

C=C/C=C(\CCO)C(=O)CCl:

1: C1-C2-C3-C4 -178°; C3-C4-C5-C6 -94°; C4-C5-C6-O7 69°; C5-C6-O7-H20 -169°; C3-C4-C8-O9 179° | 0.00
2: C1-C2-C3-C4 180°; C3-C4-C5-C6 -90°; C4-C5-C6-O7 -52°; C5-C6-O7-H20 -38°; C3-C4-C8-O9 175°; hydrogen bond O7-H···O9 2.18 Å | 0.30
3: C1-C2-C3-C4 179°; C3-C4-C5-C6 -92°; C4-C5-C6-O7 -178°; C5-C6-O7-H20 69°; C3-C4-C8-O9 179° | 0.31
4: C1-C2-C3-C4 -179°; C3-C4-C5-C6 91°; C4-C5-C6-O7 179°; C5-C6-O7-H20 -69°; C3-C4-C8-O9 -175° | 1.27
5: C1-C2-C3-C4 -180°; C3-C4-C5-C6 -90°; C4-C5-C6-O7 -177°; C5-C6-O7-H20 -65°; C3-C4-C8-O9 171° | 1.32

C=C/C=C(/CCO)C(=O)COC:

1: C1-C2-C3-C4 179°; C3-C4-C5-C6 114°; C4-C5-C6-O7 -58°; C5-C6-O7-H21 68°; C3-C4-C8-O9 121°; hydrogen bond O7-H···O11 2.06 Å | 0.00
2: C1-C2-C3-C4 -179°; C3-C4-C5-C6 -95°; C4-C5-C6-O7 -55°; C5-C6-O7-H21 77°; C3-C4-C8-O9 -120°; hydrogen bond O7-H···O11 1.96 Å | 0.34
3: C1-C2-C3-C4 178°; C3-C4-C5-C6 -108°; C4-C5-C6-O7 -56°; C5-C6-O7-H21 -45°; C3-C4-C8-O9 -148° | 0.66
4: C1-C2-C3-C4 -179°; C3-C4-C5-C6 -114°; C4-C5-C6-O7 -55°; C5-C6-O7-H21 -60°; C3-C4-C8-O9 -121° | 1.84

C=C/C=C(\CCO)C(=O)COC:

1: C1-C2-C3-C4 179°; C3-C4-C5-C6 -87°; C4-C5-C6-O7 -54°; C5-C6-O7-H21 -27°; C3-C4-C8-O9 165°; hydrogen bond O7-H···O9 2.04 Å | 0.00
2: C1-C2-C3-C4 179°; C3-C4-C5-C6 -87°; C4-C5-C6-O7 -55°; C5-C6-O7-H21 -26°; C3-C4-C8-O9 166°; hydrogen bond O7-H···O9 2.04 Å | 0.80
3: C1-C2-C3-C4 -179°; C3-C4-C5-C6 90°; C4-C5-C6-O7 54°; C5-C6-O7-H21 31°; C3-C4-C8-O9 -173°; hydrogen bond O7-H···O9 2.10 Å | 0.88
4: C1-C2-C3-C4 -179°; C3-C4-C5-C6 92°; C4-C5-C6-O7 178°; C5-C6-O7-H21 -68°; C3-C4-C8-O9 -176° | 1.85
5: C1-C2-C3-C4 180°; C3-C4-C5-C6 -88°; C4-C5-C6-O7 -179°; C5-C6-O7-H21 68°; C3-C4-C8-O9 167° | 1.98

C=C/C=C(/CCO)C(=O)c1ccc([N+](=O)[O-])cc1:

1: C1-C2-C3-C4 179°; C3-C4-C5-C6 127°; C4-C5-C6-O7 -53°; C5-C6-O7-H27 75°; C3-C4-C8-O9 -105°; hydrogen bond O7-H···O9 2.18 Å | 0.00
2: C1-C2-C3-C4 178°; C3-C4-C5-C6 -89°; C4-C5-C6-O7 -76°; C5-C6-O7-H27 44°; C3-C4-C8-O9 125°; hydrogen bond O7-H···O9 1.90 Å | 0.01
3: C1-C2-C3-C4 -179°; C3-C4-C5-C6 -122°; C4-C5-C6-O7 58°; C5-C6-O7-H27 178°; C3-C4-C8-O9 -129° | 0.02
4: C1-C2-C3-C4 179°; C3-C4-C5-C6 -85°; C4-C5-C6-O7 68°; C5-C6-O7-H27 -168°; C3-C4-C8-O9 136° | 1.51